Molecules in contact (calculated, gas phase, best geometry found, against the relaxed molecules far apart, ±0.1 kcal/mol)

pair	interaction energy (kcal/mol)	closest contact
N (ammonia) with S (hydrogen sulfide)	-3.5	N···H 2.24 Å
Nn1cccc1 with CC(N)=O (acetamide)	-11.3	H···O 1.99 Å
CC(=O)/C=C/Cl with c1ccoc1 (furan)	-4.4	H···O 2.54 Å
OCC#CCl with C#C (acetylene)	-4.0	H···C 2.42 Å